Computed geometry (gas phase, Å, at the energy minimum)

18
C6H10ClN
H -1.287 2.122 -1.238
C 2.657 -0.456 -0.121
Cl 3.945 -0.939 1.014
H -2.657 1.426 0.592
C 1.323 -0.752 0.411
H -0.578 -1.422 -0.570
H 2.830 -0.987 -1.055
H -1.332 0.504 -1.966
H 2.768 0.611 -0.299
N -0.808 0.593 0.099
H -2.157 0.064 1.602
H -2.769 -0.229 -0.040
C -0.138 -0.685 0.114
H 0.412 -1.557 2.347
C -2.170 0.452 0.585
C 0.540 -1.163 1.357
H 0.223 1.272 -1.586
C -0.803 1.146 -1.244

Structure: CN(C)[C@@H]1C=C1CCl